# Computed geometry (isolated molecules, Å, at the energy minimum)

## CC(C)c1nc(C(C)(C)C)co1, C10H17NO

29
CC(C)c1nc(C(C)(C)C)co1
H 3.373 0.389 1.357
H -1.493 2.137 1.142
H 3.013 2.118 1.427
C -0.845 0.221 0.180
H 4.432 1.545 0.543
C 2.567 1.182 -0.485
C 3.396 1.322 0.792
C -0.792 1.480 0.664
C 3.090 0.059 -1.368
N 0.413 -0.099 -0.340
H 4.129 0.252 -1.634
O 0.473 1.970 0.463
C -1.975 -0.762 0.140
C -3.225 -0.146 0.761
H -2.569 -0.266 -1.889
H -1.356 -1.546 -1.781
H -0.662 -2.445 0.504
H -3.043 -1.889 -1.365
H 2.505 -0.033 -2.280
H 2.618 2.127 -1.032
C 1.133 0.956 -0.147
H -1.392 -1.777 1.968
C -2.252 -1.139 -1.317
H -3.532 0.749 0.220
H -4.048 -0.860 0.726
H 3.035 -0.892 -0.842
H -2.367 -2.760 0.867
H -3.055 0.121 1.805
C -1.572 -2.015 0.920

Rotational constants (GHz): 1.895, 0.534, 0.480

## CO[C@H](C(=O)c1nnco1)[N+](=O)[O-], C5H5N3O5

18
CO[C@H](C(=O)c1nnco1)[N+](=O)[O-]
H 0.693 1.115 -2.968
O 0.888 -1.466 -2.779
O -1.002 -2.161 -1.954
C 0.813 1.537 -1.972
H -0.066 2.119 -1.691
O -0.070 -0.757 2.855
H 1.695 2.166 -1.946
O 0.704 -2.164 0.548
O 1.036 0.500 -1.016
H -0.648 0.101 4.663
N -0.026 -1.431 -1.984
N -1.232 1.125 2.893
H -0.989 0.109 -0.957
C -0.306 -0.316 1.603
C -0.677 0.195 3.594
C -0.008 -0.365 -0.893
N -0.984 0.784 1.565
C 0.177 -1.091 0.440

Rotational constants (GHz): 1.603, 0.526, 0.450

## CC(=O)c1ccc2nc(C(C)(C)C)[nH]c2c1, C13H16N2O

32
CC(=O)c1ccc2nc(C(C)(C)C)[nH]c2c1
H -2.054 0.379 -0.177
O -0.213 0.816 4.842
C 0.932 0.265 2.855
H -2.749 -1.342 -3.632
C 0.847 0.520 4.323
H 3.044 -0.163 2.830
H -1.000 1.933 -3.082
C -0.242 0.382 2.114
C -1.764 1.156 -3.047
C 2.228 -0.313 0.869
C -1.137 -0.209 -2.747
C -0.149 0.145 0.753
H -2.503 1.438 -2.296
N -1.077 0.170 -0.265
H 1.851 0.604 6.189
H -1.162 0.648 2.615
C -2.236 -1.275 -2.672
C 2.101 0.405 5.152
C -0.145 -0.571 -3.846
N 0.858 -0.373 -1.239
H -2.267 1.124 -4.014
H -1.812 -2.251 -2.439
C 2.148 -0.078 2.232
H -0.668 -0.609 -4.802
H 0.653 0.166 -3.909
H 0.312 -1.539 -3.655
H 2.532 -0.592 5.062
H 3.162 -0.576 0.394
H 2.851 1.119 4.811
H -2.981 -1.036 -1.912
C 1.059 -0.198 0.120
C -0.418 -0.146 -1.428

Rotational constants (GHz): 1.589, 0.246, 0.224

## N#CCCC(=O)OCC1CC1, C8H11NO2

22
N#CCCC(=O)OCC1CC1
H -1.092 1.851 -1.859
C 1.386 -3.188 0.917
C -0.694 1.945 -0.849
O -0.275 -0.360 -0.872
C -1.410 3.043 -0.071
H 2.355 -2.049 -0.724
O -1.350 0.462 0.926
H 0.579 -1.276 1.687
C -0.309 -1.674 -0.270
C 0.743 -1.836 0.778
H -2.472 2.818 0.014
N -1.110 5.357 -1.256
H -0.127 -2.350 -1.102
C -0.824 0.619 -0.147
C 2.164 -2.040 0.339
H -1.019 3.104 0.942
H 1.635 -3.525 1.911
H 1.064 -3.966 0.242
H 0.367 2.171 -0.955
H 2.946 -1.604 0.939
H -1.305 -1.844 0.133
C -1.252 4.341 -0.723

Rotational constants (GHz): 3.615, 0.394, 0.383

## C#C[C@H](C=C)N/C=C/C, C8H11N

20
C#C[C@H](C=C)N/C=C/C
H -0.617 2.056 -2.884
H -1.724 3.433 -2.328
H -1.474 -0.056 -0.195
H 0.100 -3.021 2.751
N 0.091 0.913 0.712
C -0.686 0.645 -0.487
H -1.950 2.389 -0.140
C 0.772 -0.474 -2.433
H 1.572 -2.071 2.930
C 0.334 -1.456 1.292
H 1.365 -0.918 -3.194
C -1.347 1.931 -0.914
H -0.321 -1.785 0.497
H 1.305 0.157 2.215
C 0.100 0.021 -1.564
H 1.437 -3.266 1.641
C -1.220 2.504 -2.107
C 0.624 -0.159 1.433
H 0.749 1.665 0.574
C 0.890 -2.507 2.202

Rotational constants (GHz): 3.149, 0.899, 0.747

## C[C@H](O)[C@H](O)C(=O)O, C4H8O4

16
C[C@H](O)[C@H](O)C(=O)O
O -0.905 2.711 -0.706
C -0.125 -1.678 0.958
O 0.759 1.679 -1.752
H 1.240 -1.675 -1.270
H -0.098 -2.693 0.561
O -1.156 0.941 1.203
H -0.890 -0.803 -0.853
C -0.058 0.761 0.357
H 0.717 -1.545 1.636
H 1.212 0.822 -1.655
H -1.559 1.775 0.923
H 0.885 0.915 0.898
O 1.188 -0.798 -0.887
C -0.048 -0.673 -0.167
H -1.050 -1.546 1.513
C -0.114 1.805 -0.757

Rotational constants (GHz): 3.099, 1.728, 1.165